**Computed isomers of C9H13O4P (isolated molecules, 298.15 K, machine-learned potential, ±0.03 eV)**

| isomer | relative enthalpy (eV) |
| --- | --- |
| COP(=O)(OC)OCc1ccccc1 | 0.000 |
| COP(=O)(COc1ccccc1)OC | 1.193 |
| COP(OC)OCOc1ccccc1 | 2.161 |